# Reaction enthalpies from bond strengths, computed (isolated molecules, 298.15 K, bond dissociation enthalpies in kcal/mol, from a machine-learned potential, ±0.4 kcal/mol)

NCON=O + hydrogen peroxide (OO) -> O=NO + NCOO: ΔH -3.0 kcal/mol
  broken: N-O in NCON=O 41.5, O-O in hydrogen peroxide (OO) 50.1
  formed: N-O in O=NO 49.6, O-O in NCOO 45.0

O=CCON=O + hydrogen peroxide (OO) -> O=CCOO + O=NO: ΔH -4.5 kcal/mol
  broken: O-N in O=CCON=O 40.5, O-O in hydrogen peroxide (OO) 50.1
  formed: O-O in O=CCOO 45.5, N-O in O=NO 49.6